# Conformers (computed, gas phase, atoms numbered as in the SMILES, hydrogens last, ±0.1 kcal/mol)

## COC(=O)[C@@](N)(C#N)CS(C)(=O)=O

conformer: shape | ΔE (kcal/mol)
1: C1-O2-C3-O4 -1°; O2-C3-C5-N6 -52°; C3-C5-N6-H17 61°; C3-C5-C9-S10 -174°; C5-C9-S10-C11 87°; hydrogen bond N6-H···O13 2.10 Å | 0.00
2: C1-O2-C3-O4 3°; O2-C3-C5-N6 161°; C3-C5-N6-H17 -38°; C3-C5-C9-S10 67°; C5-C9-S10-C11 93° | 0.37
3: C1-O2-C3-O4 -1°; O2-C3-C5-N6 -28°; C3-C5-N6-H17 63°; C3-C5-C9-S10 61°; C5-C9-S10-C11 -112°; hydrogen bond N6-H···O13 2.19 Å | 0.43
4: C1-O2-C3-O4 -2°; O2-C3-C5-N6 159°; C3-C5-N6-H17 171°; C3-C5-C9-S10 -174°; C5-C9-S10-C11 89°; hydrogen bond N6-H···O13 2.14 Å | 0.54
5: C1-O2-C3-O4 -3°; O2-C3-C5-N6 -19°; C3-C5-N6-H17 76°; C3-C5-C9-S10 73°; C5-C9-S10-C11 93° | 1.24

## CC(C)[C@@H]1NC[C@@H](C)[C@@H](NO)O1

1: C1-C2-C4-N5 -173°; C7-C9-N10-O11 -163°; C9-N10-O11-H30 -105°; C2 on C4 equatorial; C8 on C7 equatorial; N10 on C9 axial | 0.00
2: C1-C2-C4-N5 -58°; C7-C9-N10-O11 63°; C9-N10-O11-H30 -130°; C2 on C4 equatorial; C8 on C7 equatorial; N10 on C9 axial | 0.74
3: C1-C2-C4-N5 179°; C7-C9-N10-O11 -164°; C9-N10-O11-H30 -104°; C2 on C4 equatorial; C8 on C7 equatorial; N10 on C9 axial | 2.34
4: C1-C2-C4-N5 60°; C7-C9-N10-O11 176°; C9-N10-O11-H30 -40°; C2 on C4 equatorial; C8 on C7 equatorial; N10 on C9 axial; hydrogen bond O11-H···O12 2.14 Å | 2.55
5: C1-C2-C4-N5 -57°; C7-C9-N10-O11 46°; C9-N10-O11-H30 127°; C2 on C4 equatorial; C8 on C7 equatorial; N10 on C9 axial | 2.66

## CC(C)[C@@H]1NC[C@@H](C)[C@H](NO)O1

1: C1-C2-C4-N5 -58°; C7-C9-N10-O11 -67°; C9-N10-O11-H30 -48°; C2 on C4 equatorial; C8 on C7 equatorial; N10 on C9 equatorial; hydrogen bond O11-H···O12 2.17 Å | 0.00
2: C1-C2-C4-N5 -57°; C7-C9-N10-O11 -44°; C9-N10-O11-H30 -111°; C2 on C4 equatorial; C8 on C7 equatorial; N10 on C9 equatorial | 1.98
3: C1-C2-C4-N5 -66°; C7-C9-N10-O11 -44°; C9-N10-O11-H30 -112°; C2 on C4 equatorial; C8 on C7 equatorial; N10 on C9 equatorial | 2.15
4: C1-C2-C4-N5 62°; C7-C9-N10-O11 -66°; C9-N10-O11-H30 -46°; C2 on C4 equatorial; C8 on C7 equatorial; N10 on C9 equatorial; hydrogen bond O11-H···O12 2.18 Å | 2.50
5: C1-C2-C4-N5 179°; C7-C9-N10-O11 97°; C9-N10-O11-H30 -128°; C2 on C4 equatorial; C8 on C7 equatorial; N10 on C9 equatorial | 2.76

## CC(C)[C@@H]1NC[C@H](C)[C@H](NO)O1

1: C1-C2-C4-N5 63°; C7-C9-N10-O11 179°; C9-N10-O11-H30 46°; C2 on C4 equatorial; C8 on C7 axial; N10 on C9 equatorial; hydrogen bond O11-H···O12 2.17 Å | 0.00
2: C1-C2-C4-N5 -66°; C7-C9-N10-O11 78°; C9-N10-O11-H30 -126°; C2 on C4 equatorial; C8 on C7 axial; N10 on C9 equatorial | 1.89
3: C1-C2-C4-N5 -65°; C7-C9-N10-O11 160°; C9-N10-O11-H30 108°; C2 on C4 equatorial; C8 on C7 axial; N10 on C9 equatorial | 4.07
4: C1-C2-C4-N5 61°; C7-C9-N10-O11 -74°; C9-N10-O11-H30 126°; C2 on C4 equatorial; C8 on C7 axial; N10 on C9 equatorial | 5.65
5: C1-C2-C4-N5 -66°; C7-C9-N10-O11 -73°; C9-N10-O11-H30 126°; C2 on C4 equatorial; C8 on C7 axial; N10 on C9 equatorial | 5.86

## COC(=O)C1=CCC[C@@H]1c1ccco1

1: C1-O2-C3-O4 1°; O2-C3-C5-C6 -176°; C8-C9-C10-C11 -96° | 0.00
2: C1-O2-C3-O4 0°; O2-C3-C5-C6 4°; C8-C9-C10-C11 133° | 0.04
3: C1-O2-C3-O4 0°; O2-C3-C5-C6 4°; C8-C9-C10-C11 -98° | 0.13

## C#CN(/C=N/O[C@@H](C)C(F)(F)F)C(=O)c1cnc(OC=C)s1

1: C2-N3-C4-N5 1°; C4-N5-O6-C7 167°; N5-O6-C7-C8 152°; O6-C7-C9-F10 -63°; C2-N3-C13-O14 179° | 0.00
2: C2-N3-C4-N5 0°; C4-N5-O6-C7 -178°; N5-O6-C7-C8 75°; O6-C7-C9-F10 59°; C2-N3-C13-O14 171° | 0.37
3: C2-N3-C4-N5 -1°; C4-N5-O6-C7 -178°; N5-O6-C7-C8 76°; O6-C7-C9-F10 178°; C2-N3-C13-O14 -177° | 0.38
4: C2-N3-C4-N5 -1°; C4-N5-O6-C7 -177°; N5-O6-C7-C8 77°; O6-C7-C9-F10 179°; C2-N3-C13-O14 -179° | 0.40
5: C2-N3-C4-N5 0°; C4-N5-O6-C7 -176°; N5-O6-C7-C8 -54°; O6-C7-C9-F10 47°; C2-N3-C13-O14 171° | 1.00